Calculated geometry and vibrations of CO[C@H]1c2nc(NNCN)oc2SC[C@@H]1C, C9H16N4O2S (gas phase, Å, at the energy minimum):

Frequencies (harmonic, cm-1): 33, 47, 61, 74, 99, 122, 148, 177, 195, 199, 216, 231, 261, 273, 309, 325, 355, 357, 383, 439, 481, 497, 509, 554, 583, 648, 684, 721, 742, 806, 809, 839, 864, 875, 918, 945, 956, 999, 1014, 1032, 1088, 1098, 1119, 1146, 1158, 1163, 1172, 1186, 1193, 1202, 1234, 1262, 1267, 1298, 1322, 1334, 1354, 1382, 1385, 1404, 1415, 1421, 1466, 1481, 1499, 1500, 1502, 1505, 1514, 1524, 1537, 1631, 1669, 1670, 2992, 3008, 3040, 3045, 3049, 3071, 3081, 3111, 3115, 3123, 3130, 3141, 3441, 3515, 3596, 3605
Zero-point energy: 699.5 kJ/mol
Entropy at 298.15 K (vibrations below 60 cm^-1 counted as 60): 541.0 J/(mol K)
Rotational constants (GHz): 0.813, 0.290, 0.240

32
CO[C@H]1c2nc(NNCN)oc2SC[C@@H]1C
H 2.440 0.131 3.928
H -2.118 0.294 -4.047
H 0.106 -0.942 -4.543
H 0.193 0.374 3.341
O -0.141 2.199 -1.333
H 1.410 2.583 -0.010
C -1.773 0.402 -3.020
H 0.080 3.763 -0.082
H -0.268 -0.669 4.695
H -0.902 -2.839 2.397
C 0.449 -0.730 -3.530
C -0.246 0.504 -2.976
H -2.216 1.297 -2.588
O -1.632 -1.654 0.338
C 0.326 2.706 -0.098
N -0.581 -1.885 2.388
H -0.148 2.206 0.747
H 2.101 -0.958 5.101
H 0.249 -1.609 -2.919
C -0.613 -1.290 1.154
H 0.011 1.367 -3.594
H 1.364 -1.551 2.461
C -0.339 -0.106 -0.580
C 0.501 -0.479 3.949
H 1.333 0.776 -1.529
N 0.610 -1.700 3.129
S -2.464 -1.043 -2.154
N 1.741 -0.158 4.598
C 0.238 0.849 -1.567
H 1.527 -0.575 -3.564
C -1.431 -0.871 -0.779
N 0.192 -0.395 0.690